Geometry and vibrations of CC(=O)C/C=C\[C@@H](C)O, C7H12O2 (calculated, gas phase, Å, at the energy minimum)

21
CC(=O)C/C=C\[C@@H](C)O
C -1.1298 -3.0570 -0.7230
C -0.5039 -1.8262 -0.1272
O 0.6227 -1.8378 0.3181
C -1.3562 -0.5634 -0.1534
C -1.0558 0.4064 0.9509
C 0.0042 1.2151 1.0081
C 1.0975 1.3059 -0.0159
C 1.5368 2.7359 -0.2418
O 2.2387 0.5861 0.4331
H -1.5739 -2.8253 -1.6912
H -0.3897 -3.8441 -0.8237
H -1.9380 -3.3934 -0.0719
H -1.1758 -0.1205 -1.1377
H -2.4074 -0.8508 -0.1423
H -1.7458 0.4007 1.7855
H 0.1385 1.8337 1.8890
H 0.7494 0.8833 -0.9653
H 2.3418 2.7683 -0.9729
H 0.7058 3.3423 -0.5999
H 1.9035 3.1582 0.6932
H 1.9372 -0.3173 0.5882

Frequencies (harmonic, cm-1): 34, 63, 118, 146, 156, 204, 240, 281, 355, 378, 445, 478, 509, 573, 598, 651, 741, 832, 865, 887, 945, 983, 999, 1018, 1049, 1093, 1126, 1164, 1197, 1224, 1266, 1314, 1350, 1357, 1397, 1399, 1430, 1459, 1469, 1473, 1486, 1493, 1507, 1706, 1774, 2999, 3034, 3042, 3044, 3092, 3112, 3124, 3134, 3148, 3165, 3172, 3752
Zero-point energy: 473 kJ/mol
Entropy at 298.15 K (vibrations below 60 cm^-1 counted as 60): 417.9 J/(mol K)
Rotational constants (GHz): 3.110, 0.927, 0.806